# Conformers of O=C(O)C[SiH2]CCl (computed, isolated molecules, atoms numbered as in the SMILES, hydrogens last, machine-learned potential, ±0.1 kcal/mol)

{"conformer": "1", "shape": "O1-C2-O3-H8 -1°; O1-C2-C4-Si5 74°; C2-C4-Si5-C6 -61°; C4-Si5-C6-Cl7 180°", "energy_above_the_lowest_kcal_per_mol": 0.00}
{"conformer": "2", "shape": "O1-C2-O3-H8 0°; O1-C2-C4-Si5 4°; C2-C4-Si5-C6 -60°; C4-Si5-C6-Cl7 -54°", "energy_above_the_lowest_kcal_per_mol": 0.11}
{"conformer": "3", "shape": "O1-C2-O3-H8 1°; O1-C2-C4-Si5 96°; C2-C4-Si5-C6 59°; C4-Si5-C6-Cl7 178°", "energy_above_the_lowest_kcal_per_mol": 0.48}
{"conformer": "4", "shape": "O1-C2-O3-H8 3°; O1-C2-C4-Si5 -88°; C2-C4-Si5-C6 36°; C4-Si5-C6-Cl7 -80°", "energy_above_the_lowest_kcal_per_mol": 0.87}
{"conformer": "5", "shape": "O1-C2-O3-H8 0°; O1-C2-C4-Si5 2°; C2-C4-Si5-C6 179°; C4-Si5-C6-Cl7 58°", "energy_above_the_lowest_kcal_per_mol": 1.33}